## Computed vibrations (isolated molecules, harmonic)

### O=C[C@H]1C[C@@H]2SCO[C@H]12, C6H8O2S

Frequencies (harmonic, cm-1): 59, 71, 165, 176, 261, 339, 346, 487, 609, 644, 687, 729, 763, 824, 917, 926, 964, 972, 1005, 1026, 1055, 1093, 1122, 1162, 1191, 1207, 1231, 1257, 1271, 1280, 1322, 1352, 1376, 1415, 1493, 1509, 1770, 2932, 3037, 3063, 3086, 3101, 3108, 3140, 3150
Zero-point energy: 83.9 kcal/mol
Entropy at 298.15 K (vibrations below 60 cm^-1 counted as 60): 382.0 J/(mol K)
Rotational constants (GHz): 3.330, 0.953, 0.806

### O=C[C@H]1C[C@@H]2SCO[C@@H]12, C6H8O2S

Frequencies (harmonic, cm-1): 71, 109, 153, 184, 284, 339, 374, 475, 562, 586, 656, 682, 770, 822, 880, 933, 973, 994, 1004, 1031, 1071, 1095, 1130, 1154, 1195, 1222, 1226, 1239, 1304, 1321, 1347, 1377, 1418, 1440, 1483, 1510, 1773, 2952, 3010, 3065, 3088, 3090, 3103, 3156, 3178
Zero-point energy: 84.1 kcal/mol
Entropy at 298.15 K (vibrations below 60 cm^-1 counted as 60): 377.4 J/(mol K)
Rotational constants (GHz): 2.763, 1.031, 0.907

### O=C[C@H]1CC[C@H](Br)[C@H](OCc2nccc3ccccc23)N1, C16H17BrN2O2

Frequencies (harmonic, cm-1): 14, 19, 34, 55, 76, 90, 115, 146, 160, 173, 213, 226, 234, 250, 281, 338, 350, 402, 432, 440, 455, 473, 493, 504, 516, 550, 593, 618, 629, 670, 698, 730, 761, 763, 802, 809, 815, 817, 843, 874, 886, 903, 916, 959, 978, 981, 988, 1003, 1006, 1011, 1038, 1049, 1075, 1091, 1105, 1115, 1118, 1142, 1162, 1181, 1185, 1208, 1221, 1234, 1256, 1262, 1290, 1299, 1312, 1340, 1347, 1366, 1371, 1377, 1382, 1393, 1406, 1408, 1425, 1426, 1458, 1487, 1493, 1498, 1502, 1529, 1542, 1612, 1630, 1670, 1785, 2910, 2952, 3039, 3046, 3047, 3059, 3099, 3107, 3116, 3125, 3182, 3183, 3192, 3200, 3204, 3212, 3499
Zero-point energy: 193.1 kcal/mol
Entropy at 298.15 K (vibrations below 60 cm^-1 counted as 60): 580.5 J/(mol K)
Rotational constants (GHz): 0.409, 0.166, 0.150

### O=C[C@H]1CC[C@H](Br)[C@@H](OCc2nccc3ccccc23)N1, C16H17BrN2O2

Frequencies (harmonic, cm-1): 12, 28, 36, 56, 70, 89, 109, 149, 160, 171, 204, 233, 234, 262, 298, 321, 364, 413, 432, 448, 451, 472, 476, 501, 505, 520, 528, 566, 621, 687, 696, 730, 753, 758, 789, 806, 814, 841, 861, 882, 900, 904, 911, 966, 975, 982, 990, 1003, 1008, 1025, 1038, 1058, 1080, 1100, 1123, 1134, 1137, 1150, 1161, 1172, 1185, 1190, 1219, 1221, 1255, 1262, 1290, 1299, 1301, 1319, 1336, 1369, 1372, 1374, 1380, 1390, 1398, 1406, 1419, 1424, 1457, 1480, 1491, 1493, 1501, 1506, 1542, 1613, 1630, 1671, 1780, 2952, 2991, 3009, 3038, 3044, 3068, 3089, 3103, 3109, 3126, 3178, 3180, 3191, 3198, 3203, 3216, 3469
Zero-point energy: 192.9 kcal/mol
Entropy at 298.15 K (vibrations below 60 cm^-1 counted as 60): 582.1 J/(mol K)
Rotational constants (GHz): 0.435, 0.168, 0.139

### O=C[C@H]1CC[C@@H](Br)[C@H](OCc2nccc3ccccc23)N1, C16H17BrN2O2

Frequencies (harmonic, cm-1): 20, 28, 50, 55, 60, 88, 117, 140, 173, 184, 193, 229, 256, 278, 320, 339, 360, 394, 415, 436, 445, 474, 483, 504, 516, 557, 567, 597, 623, 678, 704, 730, 745, 759, 788, 809, 815, 841, 858, 883, 902, 905, 929, 938, 976, 977, 985, 995, 1004, 1016, 1037, 1049, 1073, 1084, 1096, 1106, 1127, 1146, 1162, 1184, 1192, 1214, 1222, 1236, 1244, 1260, 1285, 1298, 1303, 1348, 1354, 1366, 1373, 1380, 1384, 1393, 1401, 1406, 1420, 1426, 1458, 1480, 1489, 1494, 1502, 1542, 1548, 1613, 1631, 1672, 1779, 2933, 3012, 3037, 3038, 3047, 3050, 3097, 3102, 3106, 3140, 3182, 3187, 3191, 3203, 3204, 3212, 3512
Zero-point energy: 193.2 kcal/mol
Entropy at 298.15 K (vibrations below 60 cm^-1 counted as 60): 580.4 J/(mol K)
Rotational constants (GHz): 0.489, 0.153, 0.143

### O=C[C@H]1CC[C@@H](Br)[C@@H](OCc2nccc3ccccc23)N1, C16H17BrN2O2

Frequencies (harmonic, cm-1): 21, 29, 58, 63, 72, 105, 132, 147, 172, 189, 218, 229, 245, 258, 300, 321, 372, 382, 410, 439, 446, 471, 504, 511, 534, 543, 584, 632, 649, 656, 679, 754, 757, 768, 790, 795, 812, 819, 838, 868, 881, 883, 927, 946, 976, 979, 984, 1005, 1014, 1026, 1029, 1046, 1048, 1094, 1097, 1116, 1134, 1153, 1162, 1174, 1189, 1202, 1212, 1217, 1259, 1271, 1296, 1303, 1317, 1334, 1335, 1353, 1376, 1382, 1386, 1396, 1403, 1406, 1423, 1429, 1457, 1479, 1488, 1500, 1502, 1516, 1545, 1616, 1634, 1671, 1777, 2934, 3009, 3014, 3056, 3067, 3077, 3083, 3109, 3118, 3127, 3179, 3181, 3191, 3200, 3202, 3212, 3498
Zero-point energy: 193.2 kcal/mol
Entropy at 298.15 K (vibrations below 60 cm^-1 counted as 60): 577.4 J/(mol K)
Rotational constants (GHz): 0.399, 0.153, 0.123